Molecules relaxed and distorted: calculated positions (bohr); atoms in the order of the SMILES, hydrogens last

## NC[C@@H]1C=C[C@H](Cc2ccccc2)C=C1

0.1005 hartree higher:
| atom | x (bohr) | y (bohr) | z (bohr) |
| --- | --- | --- | --- |
| N1 | 2.777 | -3.139 | 0.035 |
| C2 | 4.775 | -1.831 | 1.500 |
| C3 | 3.875 | 0.697 | 2.439 |
| C4 | 1.434 | 0.725 | 4.086 |
| C5 | -0.525 | 2.043 | 3.720 |
| C6 | -0.832 | 3.617 | 1.352 |
| C7 | -3.201 | 2.923 | -0.272 |
| C8 | -2.852 | 0.504 | -1.389 |
| C9 | -1.969 | 0.245 | -3.765 |
| C10 | -1.748 | -2.179 | -4.924 |
| C11 | -2.632 | -4.313 | -3.631 |
| C12 | -3.669 | -4.076 | -1.367 |
| C13 | -3.997 | -1.791 | -0.264 |
| C14 | 1.462 | 3.795 | -0.252 |
| C15 | 3.450 | 2.510 | 0.382 |
| H16 | 2.495 | -2.045 | -1.582 |
| H17 | 1.266 | -3.277 | 1.001 |
| H18 | 6.287 | -1.746 | 0.573 |
| H19 | 4.952 | -3.047 | 3.300 |
| H20 | 5.389 | 1.569 | 3.832 |
| H21 | 1.715 | -0.578 | 5.781 |
| H22 | -2.312 | 1.722 | 4.922 |
| H23 | -1.196 | 5.550 | 2.201 |
| H24 | -3.362 | 4.371 | -1.686 |
| H25 | -4.872 | 3.014 | 1.081 |
| H26 | -1.218 | 1.903 | -4.814 |
| H27 | -0.715 | -2.348 | -6.888 |
| H28 | -2.478 | -6.165 | -4.567 |
| H29 | -4.262 | -5.560 | -0.395 |
| H30 | -4.930 | -1.452 | 1.477 |
| H31 | 1.587 | 5.121 | -1.694 |
| H32 | 5.329 | 2.890 | -0.617 |

Relaxed:
| atom | x (bohr) | y (bohr) | z (bohr) |
| --- | --- | --- | --- |
| N1 | 2.895 | -3.134 | -0.004 |
| C2 | 4.669 | -1.853 | 1.651 |
| C3 | 3.881 | 0.797 | 2.585 |
| C4 | 1.523 | 0.667 | 4.146 |
| C5 | -0.587 | 1.942 | 3.629 |
| C6 | -0.874 | 3.712 | 1.438 |
| C7 | -3.194 | 3.035 | -0.212 |
| C8 | -3.029 | 0.483 | -1.443 |
| C9 | -1.922 | 0.201 | -3.820 |
| C10 | -1.699 | -2.169 | -4.934 |
| C11 | -2.584 | -4.302 | -3.682 |
| C12 | -3.709 | -4.045 | -1.321 |
| C13 | -3.928 | -1.670 | -0.216 |
| C14 | 1.498 | 3.878 | -0.097 |
| C15 | 3.607 | 2.600 | 0.421 |
| H16 | 2.546 | -2.064 | -1.553 |
| H17 | 1.199 | -3.322 | 0.863 |
| H18 | 6.472 | -1.686 | 0.663 |
| H19 | 5.000 | -3.054 | 3.297 |
| H20 | 5.432 | 1.456 | 3.795 |
| H21 | 1.571 | -0.572 | 5.779 |
| H22 | -2.217 | 1.729 | 4.856 |
| H23 | -1.283 | 5.601 | 2.191 |
| H24 | -3.401 | 4.491 | -1.661 |
| H25 | -4.879 | 3.121 | 0.978 |
| H26 | -1.231 | 1.854 | -4.807 |
| H27 | -0.836 | -2.351 | -6.778 |
| H28 | -2.401 | -6.147 | -4.538 |
| H29 | -4.415 | -5.692 | -0.340 |
| H30 | -4.808 | -1.484 | 1.621 |
| H31 | 1.460 | 5.139 | -1.713 |
| H32 | 5.245 | 2.836 | -0.788 |

## O=C1N[C@H]([N+](=O)[O-])[C@@H]1CF

Relaxed:
| atom | x (bohr) | y (bohr) | z (bohr) |
| --- | --- | --- | --- |
| O1 | 4.180 | 2.755 | -1.286 |
| C2 | 2.514 | 1.235 | -1.238 |
| N3 | 0.816 | 0.381 | -3.021 |
| C4 | -0.442 | -1.355 | -1.388 |
| N5 | -3.178 | -0.738 | -0.885 |
| O6 | -4.152 | -1.961 | 0.813 |
| O7 | -4.214 | 0.810 | -2.224 |
| C8 | 1.413 | -0.598 | 0.752 |
| C9 | 0.381 | 0.627 | 3.102 |
| F10 | -1.133 | 2.648 | 2.421 |
| H11 | 0.393 | 0.969 | -4.780 |
| H12 | -0.464 | -3.329 | -1.952 |
| H13 | 2.714 | -2.110 | 1.251 |
| H14 | 1.935 | 1.349 | 4.239 |
| H15 | -0.765 | -0.682 | 4.197 |

0.0193 hartree higher:
| atom | x (bohr) | y (bohr) | z (bohr) |
| --- | --- | --- | --- |
| O1 | 4.169 | 2.741 | -1.296 |
| C2 | 2.516 | 1.258 | -1.257 |
| N3 | 0.761 | 0.306 | -3.007 |
| C4 | -0.516 | -1.382 | -1.317 |
| N5 | -3.139 | -0.663 | -0.972 |
| O6 | -4.167 | -1.981 | 0.813 |
| O7 | -4.214 | 0.878 | -2.226 |
| C8 | 1.390 | -0.681 | 0.798 |
| C9 | 0.336 | 0.637 | 3.090 |
| F10 | -1.159 | 2.629 | 2.395 |
| H11 | 0.424 | 0.963 | -4.758 |
| H12 | -0.440 | -3.311 | -1.983 |
| H13 | 2.683 | -2.005 | 1.198 |
| H14 | 1.888 | 1.344 | 4.293 |
| H15 | -0.742 | -0.702 | 4.267 |

## O=C1C=CC(=O)C(Oc2ccccc2)=C1

Relaxed:
| atom | x (bohr) | y (bohr) | z (bohr) |
| --- | --- | --- | --- |
| O1 | 3.182 | -0.214 | -6.136 |
| C2 | 2.676 | -1.620 | -4.382 |
| C3 | 3.436 | -4.315 | -4.466 |
| C4 | 2.903 | -5.887 | -2.556 |
| C5 | 1.546 | -5.009 | -0.284 |
| O6 | 1.079 | -6.418 | 1.464 |
| C7 | 0.766 | -2.290 | -0.228 |
| O8 | -0.471 | -1.694 | 1.909 |
| C9 | -1.295 | 0.791 | 2.147 |
| C10 | 0.223 | 2.512 | 3.407 |
| C11 | -0.647 | 4.973 | 3.722 |
| C12 | -2.996 | 5.677 | 2.780 |
| C13 | -4.491 | 3.918 | 1.524 |
| C14 | -3.646 | 1.453 | 1.200 |
| C15 | 1.309 | -0.711 | -2.150 |
| H16 | 4.433 | -4.913 | -6.145 |
| H17 | 3.433 | -7.859 | -2.559 |
| H18 | 2.037 | 1.916 | 4.127 |
| H19 | 0.514 | 6.334 | 4.707 |
| H20 | -3.664 | 7.590 | 3.029 |
| H21 | -6.321 | 4.461 | 0.798 |
| H22 | -4.778 | 0.051 | 0.240 |
| H23 | 0.772 | 1.258 | -2.140 |

0.0728 hartree higher:
| atom | x (bohr) | y (bohr) | z (bohr) |
| --- | --- | --- | --- |
| O1 | 3.182 | -0.214 | -6.136 |
| C2 | 2.676 | -1.620 | -4.382 |
| C3 | 3.436 | -4.315 | -4.466 |
| C4 | 2.903 | -5.887 | -2.556 |
| C5 | 1.546 | -5.009 | -0.284 |
| O6 | 1.079 | -6.418 | 1.464 |
| C7 | 0.766 | -2.290 | -0.228 |
| O8 | -0.471 | -1.694 | 1.909 |
| C9 | -1.600 | 0.447 | 1.895 |
| C10 | 0.223 | 2.512 | 3.407 |
| C11 | -0.647 | 4.973 | 3.722 |
| C12 | -2.996 | 5.677 | 2.780 |
| C13 | -4.491 | 3.918 | 1.524 |
| C14 | -3.646 | 1.453 | 1.200 |
| C15 | 1.309 | -0.711 | -2.150 |
| H16 | 4.433 | -4.913 | -6.145 |
| H17 | 3.433 | -7.859 | -2.559 |
| H18 | 2.037 | 1.916 | 4.127 |
| H19 | 0.514 | 6.334 | 4.707 |
| H20 | -3.664 | 7.590 | 3.029 |
| H21 | -6.321 | 4.461 | 0.798 |
| H22 | -4.778 | 0.051 | 0.240 |
| H23 | 0.772 | 1.258 | -2.140 |